# Molecules heated until they break, 1.5 ps at each temperature, computed

| SMILES | first breaks at (K) | bonds broken | pieces |
| --- | --- | --- | --- |
| N#CSSNC(=O)[SiH]1O[SiH2]O[SiH](C(=O)NSSC#N)O1 | 2500 | N–S | C3H6N3O5S2Si3 and CNS2 |
| C=CC(=O)PNN[SiH2][SiH](C(=O)NNO)C(F)(F)/C=C/SS | 2500 | C–C, C–F, C–P and C–Si | CH9FN4O2PSi2, C3H3FS2, C2H3 and CO |
| O=C(O)OC1COC(OC(=O)O)COC(OC(=O)O)CO1 | 2500 | 2 C–O | C8H12O10 and CO2 (carbon dioxide) |
| OC#CC#C[SiH](C#CC#CO)C#CC#CO | 4000 | O–H | C12H3O3Si and H |
| O=[N+]([O-])C1CC([N+](=O)[O-])CC([N+](=O)[O-])C1 | 2500 | 2 C–N | C6H9NO2 and 2 NO2 |
| O=C(O)C#C[SiH2][SiH](C(=O)OC(=O)C(F)(F)F)C12CC([SiH3])(C1)C2 | 2500 | C–O and C–Si | C10H13F3O4Si3 and CO (carbon monoxide) |
| c1ccc(C2CCC2c2ccccc2)cc1 | 4000 | C~C, 3 C–C and C–H | 2 C8H8 |
| c1sc(NNC23CC4CC(CC(C4)C2)C3)c(NNC23CC4CC(CC(C4)C2)C3)c1NNC12CC3CC(CC(C3)C1)C2 | 3200 | N–N | C24H36N5S and C10H16N |
| N#Cc1ccc(C23CC(C(=O)NP)(C2)C3)cc1 | none up to 4000 | none | C13H13N2OP |
| BrC#Cc1ccc2ccc3c(C#CBr)cc(C#CBr)c4ccc1c2c34 | none up to 4000 | none | C22H7Br3 |
| NN=NC1C(N=NN)C(N=NN)C1N=NN | 2500 | 3 C–N and 3 N–N | C4H6N3, 3 H2N and 3 N2 |
| O=C(NC(F)(F)F)OOS(=O)(=O)OOC(=O)NC(F)(F)F | 2500 | C–N, O–O and O–S | C2HF3NO3, CHF3N, SO3 and CO2 (carbon dioxide) |
| C(=C\C1CCCCC1)/NNc1cc(NN/C=C/C2CCCCC2)c(NN/C=C/C2CCCCC2)s1 | 2500 | N–H and N–N | C20H32N5S and C8H14N |
| O=[N+]([O-])C1CCC1P | 3200 | C–N and C–P | C4H6, NO2 and H2P |
| Cc1c([SiH2]C(F)(F)F)sc(N)c1C(=O)O/C=C/C1CCCCC1 | 4000 | C–C, 2 C–H and C–O | C7H8F3NO2SSi, C8H11 and H |
| C=C[SiH2]NNBc1ccc(-c2ccc(OC)cc2)c(PC23CC(OOOC)(C2)C3)c1 | 1800 | C–C and O–O | C20H25BN2O2PSi and CH3O2 |
| CC(C)(C=CS(=O)(=O)C=CC(C)(C)NNC#N)NNC#N | 3200 | 2 C–C and 2 N–N | C6H8NO2S, C3H7N, CH3 and 2 CHN2 |
| O=C(/C=C/CCC(F)(F)P)OC(F)(F)F | 2500 | C–F and C–O | C6H8F3OP and CF2O |
| CC(C)(C)C(SSC(=O)O)(SC(=O)OS)C(F)(F)Cl | 2500 | C–S | C7H10ClF2O2S2 and CHO2S2 |
| O=C(O)C=C[SiH2]C=CC(=O)O | none up to 4000 | none | C6H8O4Si |

SMILES	first breaks at (K)	bonds broken	pieces
O=C(CSN(SCC(=O)NC(F)(F)F)SCC(=O)NC(F)(F)F)NC(F)(F)F	3200	N–S	C6H6F6N3O2S2 and C3H3F3NOS
O=C(O)NNP[SiH2]c1sc([SiH2]PNNC(=O)O)c([SiH2]PNNC(=O)O)c1[SiH2]PNNC(=O)O	3200	N–N and 2 N–P	C6H18N4O4P4SSi4 and 2 CH3N2O2
SC=CC1CC(C=CS)CC(C=CS)C1	4000	C–S	C12H17S2 and HS
NNNC=CC1COC(C=CNNN)COC(C=CNNN)CO1	3200	C–C, C–O and 2 N–N	C11H19N5O2, 2 H3N2 and CH2O
BNC(C)(C)NC(=O)C1CC12CC2OOc1ccc(OC(F)(F)F)cc1	1000	2 C–C and O–O	C9H16BN2O2 and C7H4F3O2
C=COC(=O)OC1COC(Cl)COCCO1	3200	C–C and 5 C–O	2 C2H3O, C2H4, CHClO, CH2O and CO2 (carbon dioxide)
[SiH3][Si]1([SiH3])O[Si]([SiH3])([SiH3])O[Si]([SiH3])([SiH3])O1	4000	3 Si–H and 2 Si–Si	Si7H12O3, 2 H2Si and H2 (hydrogen)
N#COC(=O)SSC#CC1CC12CC2C#CSSC(=O)OC#N	3200	2 C–C, 2 C–O and 2 S–S	C9H6S2, 2 CNO and 2 COS

| SMILES | first breaks at (K) | bonds broken | pieces |
| --- | --- | --- | --- |
| CPSSC12CC3CC(NO[SiH2]C(=O)O)(C1)CC(C(=O)C(F)(F)F)(C3)C2 | 3200 | 3 C–C, C–Si and N–O | C11H18NPS2, SiH2O, CHO2, CF3 and CO |
| COPNNCc1c(CNNPOC)c(CNNPOC)c2c(CNNPOC)ccc(CNNPOC)c2c1CNNPOC | 2500 | C–C, 2 C–N, N–H and N–N | C18H31N6O3P3, 2 CH6N2OP, CH5NOP and CH2N |
| N#CSSPc1cc([SiH3])c2ccc3cc(C(=O)C4CC4)cc4ccc1c2c34 | 3200 | C–P and S–S | C20H16OPSSi and CNS |
| NC=CC1C(C=CN)C(C=CN)C1C=CN | 2500 | 2 C–C | 2 C6H10N2 |
| C1CCC(C23CC4CC(C2)CC(C2CCCCC2)(C4)C3)CC1 | 4000 | 2 C–C and C–H | C20H32 and C2H4 (ethylene) |
| B/N=N/C#CC12CC3CC(C1)CC(C#C/N=N/B)(C3)C2 | 4000 | 5 C–C | C6H7BN2, C5H6BN2 and C3H5 |
| O=C(O)OC(=O)CC[SiH2]S | 2500 | C–O and O–H | C3H8O2SSi and CO2 |
| COC#CNNSSC1CC12CC2SSNNC#COC | 2500 | 2 N–S | C5H6S4 and 2 C3H5N2O |

SMILES,first breaks at (K),bonds broken,pieces
NN[SiH2]OCC(F)(F)Br,3200,C–F and N–Si,C2H4BrF2OSi and H3N2
O=C(N[N+](=O)[O-])c1csc(C(=O)N[N+](=O)[O-])c1C(=O)N[N+](=O)[O-],1800,N–N,C7H4N5O7S and NO2
O=C(O)C(=O)S(=O)(=O)C(=O)C(=O)O,1800,C–C and 2 C–S,"C2HO3, CHO2, SO2 (sulfur dioxide) and CO (carbon monoxide)"
O=C(N[SiH3])SNS(=O)(=O)NSC(=O)N[SiH3],2500,2 N–S,2 CH5N2OSSi and SO2 (sulfur dioxide)
COONNBC12CC3CC(C1)CC(BNNOOC)(C3)C2,1800,N–H and 2 O–O,"C10H19B2N4O2, CH4O and CH3O"
C1CCC(C2COC(C3CCCCC3)COC(C3CCCCC3)CO2)CC1,3200,"5 C–C, C–H and 3 C–O","C8H14O, C6H11, C4H6, 2 C2H4, CH2O and CHO"
C=CSSN=Nc1sc(N=NSSC=C)c(N=NSSC=C)c1N=NSSC=C,1000,N–S,C10H9N8S7 and C2H3S2
CC(C)(C)C12CC3CC(NNNNc4ccccc4)(CC(SC(=O)S)(C3)C1)C2,2500,N–H and N–N,C15H25N3OS2 and C6H7N
C=CC(C)(C)c1cc2ccc3c(C(C)(C)C)cc(-c4ccc(/C=C/C#CC5CCCCC5)cc4)c4ccc(c1-c1ccccc1)c2c43,4000,3 C–C and 2 C–H,"C40H31, C4H9 and C3H6"
O=C(NC1CC1)SC([SiH2]/N=N/B[N+](=O)[O-])(C(=O)OC1CC1)c1ccc(SSCl)cc1,2500,"2 B–N, C–S, N=O, N–H and N–Si","C11H12ClO2S3Si, C4H5NO, BHO, N2 (nitrogen) and NO"
FNNC1CC(NNF)CC(NNF)C1,1800,"C–N, 3 F–N and 3 N–H","C6H11N4, HN2 and 3 HF (hydrogen fluoride)"
C(#CSSC1COCCOC(SSC#C/C=C/C2CC2)CO1)/C=C/C1CC1,3200,2 C–C and 2 S–S,C6H10O3S2 and 2 C7H7S

| SMILES | first breaks at (K) | bonds broken | pieces |
| --- | --- | --- | --- |
| O=C(c1ccc(S)cc1)[SiH]1O[SiH](C(=O)c2ccc(S)cc2)O[Si](C(=O)c2ccc(S)cc2)(C(=O)c2ccc(S)cc2)O1 | 3200 | C–C and C–Si | C21H17O6S3Si3, C6H5S and CO (carbon monoxide) |
| O=C(BC(=O)Oc1ccccc1)NC(=O)BC(=O)Oc1ccccc1 | 1800 | 3 B–C, C=O, C–N and C–O | C13H12B2O4, CHN and 2 CO |
| CCC#COC(=O)B1N(C#CC(=O)OF)BNBN1C(=O)OSO | 1800 | B–C and C–O | C8H9B3FN3O6S and CO |
| C=CNNC12CC([PH]3=NP(C45CC(NNC=C)(C4)C5)(C45CC(NNC=C)(C4)C5)=NP(C45CC(NNC=C)(C4)C5)(C45CC(NNC=C)(C4)C5)=N3)(C1)C2 | 2500 | 2 C–C and N–N | C33H52N12P3 and C2H4N |
| CO[SiH2]Pc1c(SSC(C)(F)F)c(NC(C)(C)NNNO)c2cc(NNC(=O)NNC#N)cc(C(C)(C)F)c2c1SSC(=O)Nc1ccccc1 | 3200 | 2 C–N, 2 N–H, 2 N–N, N–O and P–Si | C22H20F3N3OPS4, C3H7N, CH5OSi, CH2N3, CHNO and 3 other small pieces |
| c1cc(C2CCCC(c3ccc(CC4CC4)cc3)C2)ccc1CC1CC1 | 3200 | C–C and C–H | C26H31 and H |
| FC(F)(F)NN[SiH2]C12CC(S)(C1)C2 | 3200 | 2 C–C and C–N | C5H11N2SSi and CF3 |
| Cl[SiH2]c1c([SiH2]Cl)c([SiH2]Cl)c([SiH2]Cl)c([SiH2]Cl)c1[SiH2]Cl | 4000 | C~C, C–Si and 3 Si–H | C6H10Cl5Si5, SiHCl and H |

SMILES	first breaks at (K)	bonds broken	pieces
CC(=O)PC12CC3CC(PC(C)=O)(C1)CC(PC(C)=O)(C3)C2	2500	C–P	C14H22O2P3 and C2H3O
O=[N+]([O-])/N=N/C12CC(CC34CC5(CC67CC(/N=N/[N+](=O)[O-])(C6)C7)CC(CC67CC(/N=N/[N+](=O)[O-])(C6)C7)(C3)CC(CC36CC(/N=N/[N+](=O)[O-])(C3)C6)(C4)C5)(C1)C2	1000	2 C–N and 2 N–N	C34H44N6O4, 2 NO2 and 2 N2 (nitrogen)
C=CC12CC3(CPc4ccccc4)CC(C(=O)N[N+](=O)[O-])(C1)CC(c1ccccc1)(C2)C3	2500	N–N	C26H29NOP and NO2
Cc1cc(C=CC(=O)SSC=O)c2ccc3cc(SSNO)cc4ccc1c2c43	3200	C–S and N–S	C20H12OS2, CHOS2 and H2NO